**Proton affinities (calculated, isolated molecules, 298.15 K, machine-learned potential, ±0.6 kcal/mol)**

CC(C)c1cc(C(O)C2CCSC2)cc(C(C)(C)Br)c1C(F)F

| ion formed | atom | proton affinity (kcal/mol) |
| --- | --- | --- |
| CC(C)c1cc(C(O)C2CC[SH+]C2)cc(C(C)(C)Br)c1C(F)F | S | 205.8 |
| CC(C)c1cc(C([OH2+])C2CCSC2)cc(C(C)(C)Br)c1C(F)F | O | 191.2 |

CC(C)(C)CNS(=O)(=O)c1cccc(N)c1

| ion formed | atom | proton affinity (kcal/mol) |
| --- | --- | --- |
| CC(C)(C)CNS(=O)(=O)c1cccc([NH3+])c1 | N | 205.4 |
| CC(C)(C)CNS(=O)(=[OH+])c1cccc(N)c1 | O | 204.3 |

C#Cc1cc2ccc(C(=O)OC)cc2o1

| ion formed | atom | proton affinity (kcal/mol) |
| --- | --- | --- |
| C#Cc1cc2ccc(C(=[OH+])OC)cc2o1 | O | 205.7 |